A distorted molecule: computed forces (eV/Å, ±0.009) and positions (Å); atoms in the order of the SMILES, hydrogens last

## NC[C@H](O)[C@@H](O)CC(F)F

Energy above the relaxed shape: 0.906 eV

21
forces, positions
N 0.079 -0.400 -0.762 1.865 1.332 1.303
C -0.094 -0.390 -0.463 2.035 -0.057 0.833
C -2.141 -1.764 2.149 1.111 -0.349 -0.334
O 1.491 1.797 -3.177 1.379 0.446 -1.359
C 1.904 -4.677 4.125 -0.400 -0.122 0.039
O -2.284 2.216 -1.483 -0.627 1.186 0.172
C -1.946 0.439 -0.771 -1.318 -0.802 -0.902
C 2.531 1.511 2.772 -2.812 -0.613 -0.570
F -1.206 -1.176 -1.086 -3.589 -1.066 -1.504
F -0.434 -0.025 -1.087 -3.021 -1.267 0.657
H 0.027 -0.321 0.264 2.282 1.990 0.644
H 0.277 0.301 0.467 2.333 1.424 2.179
H 0.378 0.621 0.135 3.021 -0.372 0.482
H -0.275 -0.146 0.568 1.803 -0.738 1.631
H 0.228 0.054 0.296 1.206 -1.393 -0.662
H -0.321 0.529 -0.034 0.787 1.191 -1.323
H 0.200 1.112 -1.923 -0.530 -0.686 1.099
H 1.086 0.323 1.071 -0.003 1.561 0.770
H 0.018 0.068 -1.161 -1.180 -0.278 -1.822
H 0.466 0.204 0.285 -1.186 -1.874 -1.065
H 0.022 -0.276 -0.185 -3.057 0.437 -0.357